# Computed bond strengths (gas phase, 298.15 K, ±2 kJ/mol)

## NCc1cccc2ccc(C3CC3)cc12

bond  radicals formed                                    bond dissociation enthalpy (kJ/mol)
C-N   amino radical, [NH2] + [CH2]c1cccc2ccc(C3CC3)cc12  300.2
C-C   [CH2]N + [c]1cccc2ccc(C3CC3)cc12                   397.6
C-C   NCc1cccc2cc[c]cc12 + [CH]1CC1                      472.0
N-H   [NH]Cc1cccc2ccc(C3CC3)cc12 + hydrogen atom, [H]    416.9
C-H   N[CH]c1cccc2ccc(C3CC3)cc12 + hydrogen atom, [H]    332.6
C-H   NCc1[c]ccc2ccc(C3CC3)cc12 + hydrogen atom, [H]     470.3
C-H   NCc1c[c]cc2ccc(C3CC3)cc12 + hydrogen atom, [H]     471.7
C-H   NCc1cc[c]c2ccc(C3CC3)cc12 + hydrogen atom, [H]     472.7
C-H   NCc1cccc2[c]cc(C3CC3)cc12 + hydrogen atom, [H]     470.7
C-H   NCc1cccc2c[c]c(C3CC3)cc12 + hydrogen atom, [H]     468.3
C-H   NCc1cccc2ccc([C]3CC3)cc12 + hydrogen atom, [H]     403.4
C-H   NCc1cccc2ccc(C3[CH]C3)cc12 + hydrogen atom, [H]    452.4
C-H   NCc1cccc2ccc(C3CC3)[c]c12 + hydrogen atom, [H]     464.4

## C#COc1cnc(O)s1

bond  radicals formed                         bond dissociation enthalpy (kJ/mol)
C-O   [C]#C + [O]c1cnc(O)s1                   297.0
C-O   C#C[O] + Oc1nc[c]s1                     264.1
C-O   C#COc1cn[c]s1 + hydroxyl radical, [OH]  470.7
C-H   [C]#COc1cnc(O)s1 + hydrogen atom, [H]   529.4
C-H   C#COc1[c]nc(O)s1 + hydrogen atom, [H]   489.2
O-H   C#COc1cnc([O])s1 + hydrogen atom, [H]   318.4

## O=CC1CCCC(C(=O)O)C1

bond  radicals formed                              bond dissociation enthalpy (kJ/mol)
C-C   formyl radical, [CH]=O + O=C(O)C1C[CH]CCC1   345.3
C-C   O=CC1C[CH]CCC1 + O=[C]O                      383.2
C-O   O=[C]C1CCCC(C=O)C1 + hydroxyl radical, [OH]  456.5
C-H   O=[C]C1CCCC(C(=O)O)C1 + hydrogen atom, [H]   373.3
C-H   O=C[C]1CCCC(C(=O)O)C1 + hydrogen atom, [H]   363.7
C-H   O=CC1[CH]CCC(C(=O)O)C1 + hydrogen atom, [H]  417.0
C-H   O=CC1C[CH]CC(C(=O)O)C1 + hydrogen atom, [H]  415.0
C-H   O=CC1CC[CH]C(C(=O)O)C1 + hydrogen atom, [H]  418.2
C-H   O=CC1CCC[C](C(=O)O)C1 + hydrogen atom, [H]   380.7
O-H   [O]C(=O)C1CCCC(C=O)C1 + hydrogen atom, [H]   459.1
C-H   O=CC1[CH]C(C(=O)O)CCC1 + hydrogen atom, [H]  418.3

## O=C(O)COC(=O)CCc1ccccc1

bond  radicals formed                                     bond dissociation enthalpy (kJ/mol)
C-O   O=[C]COC(=O)CCc1ccccc1 + hydroxyl radical, [OH]     457.2
C-C   O=[C]O + [CH2]OC(=O)CCc1ccccc1                      377.3
C-O   [CH2]C(=O)O + [O]C(=O)CCc1ccccc1                    349.0
C-O   [O]CC(=O)O + O=[C]CCc1ccccc1                        424.5
C-C   O=[C]OCC(=O)O + [CH2]Cc1ccccc1                      404.2
C-C   [CH2]C(=O)OCC(=O)O + benzyl radical, [CH2]c1ccccc1  313.0
C-C   [CH2]CC(=O)OCC(=O)O + phenyl radical, [c]1ccccc1    432.0
O-H   [O]C(=O)COC(=O)CCc1ccccc1 + hydrogen atom, [H]      465.8
C-H   O=C(O)[CH]OC(=O)CCc1ccccc1 + hydrogen atom, [H]     390.8
C-H   O=C(O)COC(=O)[CH]Cc1ccccc1 + hydrogen atom, [H]     394.8
C-H   O=C(O)COC(=O)C[CH]c1ccccc1 + hydrogen atom, [H]     373.4
C-H   O=C(O)COC(=O)CCc1[c]cccc1 + hydrogen atom, [H]      469.9
C-H   O=C(O)COC(=O)CCc1c[c]ccc1 + hydrogen atom, [H]      470.7
C-H   O=C(O)COC(=O)CCc1cc[c]cc1 + hydrogen atom, [H]      472.1

## COP(=O)(CP(C)C)OC

bond  radicals formed                             bond dissociation enthalpy (kJ/mol)
C-O   methyl radical, [CH3] + COP([O])(=O)CP(C)C  380.4
O-P   methoxy radical, C[O] + CO[P](=O)CP(C)C     454.4
C-P   CO[P](=O)OC + [CH2]P(C)C                    373.5
C-P   [CH2]P(=O)(OC)OC + C[P]C                    318.2
C-P   COP(=O)(C[P]C)OC + methyl radical, [CH3]    310.4
C-H   [CH2]OP(=O)(CP(C)C)OC + hydrogen atom, [H]  417.6
C-H   COP(=O)([CH]P(C)C)OC + hydrogen atom, [H]   394.9
C-H   [CH2]P(C)CP(=O)(OC)OC + hydrogen atom, [H]  413.4

## CN(C)C1CCCC1N(C)C

bond  radicals formed                             bond dissociation enthalpy (kJ/mol)
C-N   methyl radical, [CH3] + C[N]C1CCCC1N(C)C    319.8
C-N   C[N]C + CN(C)C1[CH]CCC1                     320.5
C-H   [CH2]N(C)C1CCCC1N(C)C + hydrogen atom, [H]  387.6
C-H   CN(C)[C]1CCCC1N(C)C + hydrogen atom, [H]    373.7
C-H   CN(C)C1[CH]CCC1N(C)C + hydrogen atom, [H]   406.6
C-H   CN(C)C1C[CH]CC1N(C)C + hydrogen atom, [H]   412.5

## N#Cc1ccc(CC=CC(F)(F)F)cc1

bond  radicals formed                                    bond dissociation enthalpy (kJ/mol)
C-C   [C]#N + FC(F)(F)C=CCc1cc[c]cc1                     559.0
C-C   N#Cc1cc[c]cc1 + [CH2]C=CC(F)(F)F                   373.9
C-C   [CH2]c1ccc(C#N)cc1 + [CH]=CC(F)(F)F                377.7
C-C   [CH]=CCc1ccc(C#N)cc1 + F[C](F)F                    460.3
C-F   N#Cc1ccc(CC=C[C](F)F)cc1 + fluorine atom, [F]      488.6
C-H   N#Cc1[c]cc(CC=CC(F)(F)F)cc1 + hydrogen atom, [H]   479.6
C-H   N#Cc1c[c]c(CC=CC(F)(F)F)cc1 + hydrogen atom, [H]   475.1
C-H   N#Cc1ccc([CH]C=CC(F)(F)F)cc1 + hydrogen atom, [H]  345.0
C-H   N#Cc1ccc(C[C]=CC(F)(F)F)cc1 + hydrogen atom, [H]   460.0
C-H   N#Cc1ccc(CC=[C]C(F)(F)F)cc1 + hydrogen atom, [H]   478.7

## Fc1cn[nH]c1Br

bond  radicals formed                        bond dissociation enthalpy (kJ/mol)
C-F   fluorine atom, [F] + Brc1[c]cn[nH]1    530.3
C-Br  Fc1[c][nH]nc1 + bromine atom, [Br]     361.6
C-H   Fc1[c]n[nH]c1Br + hydrogen atom, [H]   496.2
N-H   FC1=C(Br)[N]N=C1 + hydrogen atom, [H]  430.1